# Conformers, calculated (gas phase, atoms numbered as in the SMILES, hydrogens last, ±0.004 eV)

## C=Cc1cscc1N

conformer	shape	ΔE (eV)
1	C1-C2-C3-C4 -157°; C6-C7-N8-H14 -145°	0.000
2	C1-C2-C3-C4 31°; C6-C7-N8-H14 -139°	0.015

## FC(F)(F)NC1CCCC1

conformer	shape	ΔE (eV)
1	F1-C2-N5-C6 64°; C2-N5-C6-C7 159°	0.000
2	F1-C2-N5-C6 -51°; C2-N5-C6-C7 -75°	0.001
3	F1-C2-N5-C6 -167°; C2-N5-C6-C7 -41°	0.101

## CON1CCCC1=O

conformer	shape	ΔE (eV)
1	C1-O2-N3-C4 130°	0.000
2	C1-O2-N3-C4 92°	0.050

## CC(C)(CC#N)[C@]1(C(F)F)CC[C@@H](C(F)F)OC1

conformer	shape	ΔE (eV)
1	C1-C2-C4-C5 52°; C1-C2-C7-C8 163°; C2-C7-C8-F9 43°; C12-C13-C14-F15 -54°; C2 on C7 equatorial; C8 on C7 axial; C14 on C13 equatorial	0.000
2	C1-C2-C4-C5 174°; C1-C2-C7-C8 -44°; C2-C7-C8-F9 -48°; C12-C13-C14-F15 58°	0.047
3	C1-C2-C4-C5 -54°; C1-C2-C7-C8 72°; C2-C7-C8-F9 -164°; C12-C13-C14-F15 57°	0.062
4	C1-C2-C4-C5 63°; C1-C2-C7-C8 75°; C2-C7-C8-F9 -47°; C12-C13-C14-F15 57°	0.091
5	C1-C2-C4-C5 -59°; C1-C2-C7-C8 -46°; C2-C7-C8-F9 71°; C12-C13-C14-F15 -61°	0.093